Reaction enthalpies from bond strengths (computed, gas phase, 298.15 K, bond dissociation enthalpies in kJ/mol, ±1.9 kJ/mol)

CC(C)(Cl)CCc1ccccc1 + O → CO + CC(Cl)CCc1ccccc1; broken C-C in CC(C)(Cl)CCc1ccccc1 361.7, O-H in O 496.4; formed C-O in CO 384.1, C-H in CC(Cl)CCc1ccccc1 402.7; ΔH 858.1 - 786.8 = 71.3 kJ/mol

CC(C)(Cl)CF + Cl → FCCl + CC(C)Cl; broken C-C in CC(C)(Cl)CF 373.3, Cl-H in Cl 431.1; formed C-Cl in FCCl 355.1, C-H in CC(C)Cl 402.6; ΔH 804.4 - 757.7 = 46.7 kJ/mol

CC(C)(Cl)CS + S → CC(C)(S)CS + Cl; broken C-Cl in CC(C)(Cl)CS 348.4, S-H in S 380.5; formed C-S in CC(C)(S)CS 300.4, Cl-H in Cl 431.1; ΔH 728.9 - 731.5 = -2.6 kJ/mol

CC(C)(F)CBr + CCl → C + CC(F)(CCl)CBr; broken H-C in CC(C)(F)CBr 433.8, C-Cl in CCl 349.7; formed H-C in C 438.0, C-Cl in CC(F)(CCl)CBr 354.5; ΔH 783.5 - 792.5 = -9.0 kJ/mol

CC(C)(F)CC(=O)O + OO → CC(C)(F)CO + O=C(O)O; broken C-C in CC(C)(F)CC(=O)O 391.5, O-O in OO 209.5; formed C-O in CC(C)(F)CO 403.9, C-O in O=C(O)O 465.2; ΔH 601.0 - 869.1 = -268.1 kJ/mol